**Conformers (computed, isolated molecules, atoms numbered as in the SMILES, hydrogens last, from a machine-learned potential, ±0.1 kcal/mol)**

C[Si](C)(C)c1cc(/C=C/n2cncn2)ccc1CCO

conformer,shape,energy above the lowest (kcal/mol)
1,C1-Si2-C5-C6 119°; C6-C7-C8-C9 -169°; C8-C9-N10-C11 -178°; C16-C17-C18-C19 65°; C17-C18-C19-O20 62°,0.00
2,C1-Si2-C5-C6 -7°; C6-C7-C8-C9 22°; C8-C9-N10-C11 -176°; C16-C17-C18-C19 82°; C17-C18-C19-O20 173°,0.37
3,C1-Si2-C5-C6 -6°; C6-C7-C8-C9 -169°; C8-C9-N10-C11 -178°; C16-C17-C18-C19 78°; C17-C18-C19-O20 -179°,0.57
4,C1-Si2-C5-C6 113°; C6-C7-C8-C9 171°; C8-C9-N10-C11 178°; C16-C17-C18-C19 79°; C17-C18-C19-O20 -71°,0.82
5,C1-Si2-C5-C6 -127°; C6-C7-C8-C9 -166°; C8-C9-N10-C11 14°; C16-C17-C18-C19 80°; C17-C18-C19-O20 174°,1.34

CS(=O)(=O)/C=N/OC(=O)CCc1ccccc1

conformer,shape,energy above the lowest (kcal/mol)
1,C1-S2-C5-N6 0°; C5-N6-O7-C8 150°; N6-O7-C8-O9 5°; O7-C8-C10-C11 95°; C8-C10-C11-C12 -56°,0.00
2,C1-S2-C5-N6 2°; C5-N6-O7-C8 169°; N6-O7-C8-O9 1°; O7-C8-C10-C11 105°; C8-C10-C11-C12 -60°,0.36
3,C1-S2-C5-N6 3°; C5-N6-O7-C8 175°; N6-O7-C8-O9 -3°; O7-C8-C10-C11 136°; C8-C10-C11-C12 -67°,0.46
4,C1-S2-C5-N6 1°; C5-N6-O7-C8 -175°; N6-O7-C8-O9 3°; O7-C8-C10-C11 -169°; C8-C10-C11-C12 -179°,0.95
5,C1-S2-C5-N6 -3°; C5-N6-O7-C8 -167°; N6-O7-C8-O9 -179°; O7-C8-C10-C11 97°; C8-C10-C11-C12 -66°,1.06

CS(=O)(=O)c1ccc(C=O)cc1NN

conformer,shape,energy above the lowest (kcal/mol)
1,C1-S2-C5-C6 107°; C7-C8-C9-O10 180°; C11-C12-N13-N14 14°; C12-N13-N14-H23 -77°; hydrogen bond N13-H···O3 2.03 Å,0.00
2,C1-S2-C5-C6 105°; C7-C8-C9-O10 180°; C11-C12-N13-N14 14°; C12-N13-N14-H23 97°; hydrogen bond N13-H···O3 2.00 Å,0.07
3,C1-S2-C5-C6 116°; C7-C8-C9-O10 -179°; C11-C12-N13-N14 101°; C12-N13-N14-H23 81°; hydrogen bond N14-H···O4 2.04 Å,4.79

CC[C@@H](C)OC(=O)CBr

conformer,shape,energy above the lowest (kcal/mol)
1,C1-C2-C3-C4 177°; C2-C3-O5-C6 153°; C3-O5-C6-O7 4°; O5-C6-C8-Br9 78°,0.00
2,C1-C2-C3-C4 178°; C2-C3-O5-C6 156°; C3-O5-C6-O7 -4°; O5-C6-C8-Br9 -83°,0.16
3,C1-C2-C3-C4 67°; C2-C3-O5-C6 81°; C3-O5-C6-O7 5°; O5-C6-C8-Br9 82°,0.62
4,C1-C2-C3-C4 -58°; C2-C3-O5-C6 80°; C3-O5-C6-O7 6°; O5-C6-C8-Br9 80°,0.64
5,C1-C2-C3-C4 65°; C2-C3-O5-C6 156°; C3-O5-C6-O7 -4°; O5-C6-C8-Br9 -83°,0.71

SC1=CCC[C@@H]1[C@H]1CO1

conformer,shape,energy above the lowest (kcal/mol)
1,H10-S1-C2-C3 179°; C5-C6-C7-C8 94°,0.00
2,H10-S1-C2-C3 159°; C5-C6-C7-C8 99°,0.41
3,H10-S1-C2-C3 -149°; C5-C6-C7-C8 -22°,1.45
4,H10-S1-C2-C3 2°; C5-C6-C7-C8 93°,1.56
5,H10-S1-C2-C3 172°; C5-C6-C7-C8 -122°,1.89

O=C(O)C[C@@H]1C(=O)NC(=O)[C@H]1C(F)F

conformer,shape,energy above the lowest (kcal/mol)
1,O1-C2-O3-H15 -1°; O1-C2-C4-C5 0°; C2-C4-C5-C6 59°; C9-C11-C12-F13 -178°,0.00
2,O1-C2-O3-H15 2°; O1-C2-C4-C5 163°; C2-C4-C5-C6 67°; C9-C11-C12-F13 -178°,2.61
3,O1-C2-O3-H15 -1°; O1-C2-C4-C5 1°; C2-C4-C5-C6 59°; C9-C11-C12-F13 -73°,2.73
4,O1-C2-O3-H15 1°; O1-C2-C4-C5 -31°; C2-C4-C5-C6 -75°; C9-C11-C12-F13 -177°,3.29